## Computed reaction energies (gas phase, 298.15 K, ±0.8 kcal/mol)

reaction: type, reaction enthalpy (kcal/mol)
- CCc1ccnc(C(C)(C)C)n1 + O[N+](=O)[O-] ⇌ CCc1cc([N+](=O)[O-])nc(C(C)(C)C)n1 + O: nitration of the aromatic ring with nitric acid, -28.3